# Isomers of C6H9NO2S, computed (isolated molecules, 298.15 K, ±0.8 kJ/mol)

isomer	ΔH relative to the lowest isomer listed (kJ/mol)
CC[C@@H]1C(=O)NC(=O)[C@H]1S	0
CC[C@@H]1C(=O)NC(=O)[C@@H]1S	4